**Calculated electron affinities of radicals (gas phase, 298.15 K, machine-learned potential, ±0.4 kcal/mol)**

radical: anion; electron affinity (kcal/mol)
CS[CH]C(N)=O: CS[CH-]C(N)=O; 39.9
CS[CH]C(=O)c1cccs1: CS[CH-]C(=O)c1cccs1; 48.0
CSCC([NH])=O: CSCC([NH-])=O; 69.2